A distorted molecule, computed positions (Å), relaxed positions (Å), forces (eV/Å, ±0.009) and work on the way back, half of force times distance (eV). Atoms in the order of the SMILES, hydrogens last

**NCCC(=C=O)c1ccncc1**

atom x y z x0 y0 z0 Fx Fy Fz work
N1 1.172 -2.529 -0.862 1.188 -2.562 -0.855 1.186 -1.676 -1.870 0.031
C2 0.941 -1.380 -1.682 0.940 -1.376 -1.669 -0.382 1.311 1.047 0.010
C3 -0.529 -0.952 -1.549 -0.525 -0.974 -1.551 -0.152 -0.119 -1.010 0.002
C4 -0.917 -0.593 -0.141 -0.916 -0.610 -0.134 0.780 0.686 -1.227 -0.010
C5 -1.650 -1.426 0.510 -1.651 -1.476 0.546 -3.089 -4.367 2.884 0.163
O6 -2.298 -2.254 1.105 -2.308 -2.228 1.135 1.963 2.783 -1.876 -0.002
C7 -0.516 0.628 0.498 -0.496 0.629 0.526 0.361 1.319 2.037 0.033
C8 0.148 1.660 -0.199 0.150 1.643 -0.184 -0.318 -1.036 -0.595 0.004
C9 0.536 2.803 0.451 0.525 2.806 0.479 -0.296 -0.261 1.414 0.021
N10 0.354 3.038 1.770 0.312 3.037 1.775 0.127 0.414 -1.079 -0.006
C11 -0.286 2.098 2.415 -0.308 2.062 2.450 -1.188 -1.788 1.725 0.075
C12 -0.736 0.861 1.903 -0.720 0.866 1.887 0.780 0.976 -1.947 0.024
H13 1.136 -2.324 0.080 1.145 -2.320 0.127 -0.225 0.629 2.288 0.054
H14 2.115 -2.915 -1.024 2.118 -2.919 -1.024 -0.833 0.294 0.020 -0.002
H15 1.589 -0.530 -1.437 1.578 -0.526 -1.405 0.011 0.059 0.030 0.001
H16 1.145 -1.636 -2.682 1.147 -1.628 -2.708 0.108 -0.319 -1.335 0.016
H17 -1.113 -1.822 -1.890 -1.137 -1.810 -1.890 0.006 0.402 0.149 0.002
H18 -0.780 -0.093 -2.215 -0.741 -0.129 -2.208 0.276 -0.618 0.364 0.018
H19 0.375 1.528 -1.262 0.360 1.545 -1.239 -0.132 0.204 0.450 0.008
H20 1.014 3.584 -0.052 1.026 3.596 -0.068 0.707 0.926 -0.873 0.017
H21 -0.508 2.255 3.487 -0.479 2.248 3.502 0.362 0.177 -0.624 0.000
H22 -1.218 0.137 2.541 -1.208 0.127 2.509 -0.050 0.007 0.029 -0.001

Sum of the work: 0.458 eV. Energy above the relaxed shape: 0.452 eV